# Bond lengths and angles (computed, isolated molecules, atoms numbered as in the SMILES, hydrogens last)

## O=C(Nc1ccc2cncnc2n1)c1ccnc2c1CNCC2

bond     length (Å)
O1=C2    1.215
C2-N3    1.375
N3-C4    1.392
C4:C5    1.424
C5:C6    1.365
C6:C7    1.412
C7:C8    1.409
C8:N9    1.313
N9:C10   1.360
C10:N11  1.312
N11:C12  1.356
C12:N13  1.352
C2-C14   1.497
C14:C15  1.392
C15:C16  1.387
C16:N17  1.330
N17:C18  1.339
C18:C19  1.402
C19-C20  1.509
C20-N21  1.455
N21-C22  1.456
C22-C23  1.517
N13:C4   1.315
C19:C14  1.398
C12:C7   1.410
C23-C18  1.504
N3-H24   1.008
C5-H25   1.076
C6-H26   1.082
C8-H27   1.085
C10-H28  1.082
C15-H29  1.081
C16-H30  1.082
C20-H31  1.088
C20-H32  1.099
N21-H33  1.010
C22-H34  1.101
C22-H35  1.088
C23-H36  1.090
C23-H37  1.091

angle      value (degrees)
O1-C2-N3   124.2
O1-C2-C14  122.5
N3-C2-C14  113.4
C2-N3-C4   129.3
N3-C4-C5   122.2
N3-C4-N13  112.8
C5-C4-N13  125.0
C4-C5-C6   117.3
C5-C6-C7   119.4
C6-C7-C8   124.7
C6-C7-C12  118.5
C8-C7-C12  116.7
C7-C8-N9   122.6
C8-N9-C10  115.5

## O=C(Nc1ccc2cnnnc2c1)N(B(O)O)c1ncn[nH]1

bond     length (Å)
O1=C2    1.217
C2-N3    1.358
N3-C4    1.399
C4:C5    1.425
C5:C6    1.366
C6:C7    1.412
C7:C8    1.407
C8:N9    1.310
N9:N10   1.370
N10:N11  1.286
N11:C12  1.373
C12:C13  1.410
C2-N14   1.420
N14-B15  1.486
B15-O16  1.335
B15-O17  1.373
N14-C18  1.406
C18:N19  1.327
N19:C20  1.360
C20:N21  1.312
N21:N22  1.355
C13:C4   1.378
N22:C18  1.339
C12:C7   1.398
N3-H23   1.010
C5-H24   1.082
C6-H25   1.081
C8-H26   1.084
C13-H27  1.075
O16-H28  0.985
O17-H29  0.959
C20-H30  1.075
N22-H31  1.006

angle      value (degrees)
O1-C2-N3   123.0
O1-C2-N14  121.6
N3-C2-N14  115.4
C2-N3-C4   126.6
N3-C4-C5   114.4
N3-C4-C13  125.4
C5-C4-C13  120.2
C4-C5-C6   121.4
C5-C6-C7   119.1
C6-C7-C8   125.8
C6-C7-C12  119.3
C8-C7-C12  114.8
C7-C8-N9   123.0
C8-N9-N10  119.0

## O=C(Nc1ccc2n[nH]nc2c1)c1nnns1

bond     length (Å)
O1=C2    1.216
C2-N3    1.353
N3-C4    1.406
C4:C5    1.433
C5:C6    1.365
C6:C7    1.412
C7:N8    1.348
N8:N9    1.319
N9:N10   1.321
N10:C11  1.349
C11:C12  1.412
C2-C13   1.494
C13:N14  1.309
N14:N15  1.354
N15:N16  1.281
N16:S17  1.673
C12:C4   1.374
S17:C13  1.688
C11:C7   1.412
N3-H18   1.009
C5-H19   1.083
C6-H20   1.079
N9-H21   1.006
C12-H22  1.076

angle      value (degrees)
O1-C2-N3   127.4
O1-C2-C13  120.2
N3-C2-C13  112.4
C2-N3-C4   127.7
N3-C4-C5   114.8
N3-C4-C12  123.1
C5-C4-C12  122.1
C4-C5-C6   122.2
C5-C6-C7   116.7
C6-C7-N8   130.4
C6-C7-C11  120.8
N8-C7-C11  108.8
C7-N8-N9   101.8
N8-N9-N10  118.9

## O=C(Nc1ccc2nccnc2c1)[C@@H]1CCCN1C(F)F

bond     length (Å)
O1=C2    1.217
C2-N3    1.359
N3-C4    1.400
C4:C5    1.421
C5:C6    1.370
C6:C7    1.413
C7:N8    1.360
N8:C9    1.311
C9:C10   1.417
C10:N11  1.311
N11:C12  1.364
C12:C13  1.408
C2-C14   1.532
C14-C15  1.531
C15-C16  1.526
C16-C17  1.520
C17-N18  1.478
N18-C19  1.401
C19-F20  1.352
C19-F21  1.375
C13:C4   1.377
N18-C14  1.478
C12:C7   1.416
N3-H22   1.010
C5-H23   1.077
C6-H24   1.080
C9-H25   1.083
C10-H26  1.083
C13-H27  1.082
C14-H28  1.089
C15-H29  1.086
C15-H30  1.090
C16-H31  1.091
C16-H32  1.087
C17-H33  1.094
C17-H34  1.089
C19-H35  1.088

angle      value (degrees)
O1-C2-N3   126.0
O1-C2-C14  119.6
N3-C2-C14  114.4
C2-N3-C4   129.2
N3-C4-C5   122.1
N3-C4-C13  117.6
C5-C4-C13  120.3
C4-C5-C6   119.8
C5-C6-C7   121.0
C6-C7-N8   119.5
C6-C7-C12  118.9
N8-C7-C12  121.5
C7-N8-C9   115.9
N8-C9-C10  122.6

## O=C(Nc1ccc2ncn(C(F)F)c2c1)c1csnn1

bond     length (Å)
O1=C2    1.219
C2-N3    1.356
N3-C4    1.405
C4:C5    1.411
C5:C6    1.381
C6:C7    1.394
C7:N8    1.390
N8:C9    1.298
C9:N10   1.384
N10-C11  1.412
C11-F12  1.347
C11-F13  1.353
N10:C14  1.386
C14:C15  1.391
C2-C16   1.489
C16:C17  1.370
C17:S18  1.680
S18:N19  1.683
N19:N20  1.285
C15:C4   1.390
N20:C16  1.364
C14:C7   1.399
N3-H21   1.009
C5-H22   1.082
C6-H23   1.080
C9-H24   1.077
C11-H25  1.087
C15-H26  1.077
C17-H27  1.076

angle      value (degrees)
O1-C2-N3   126.3
O1-C2-C16  120.9
N3-C2-C16  112.8
C2-N3-C4   128.2
N3-C4-C5   116.1
N3-C4-C15  122.4
C5-C4-C15  121.5
C4-C5-C6   121.7
C5-C6-C7   117.9
C6-C7-N8   129.8
C6-C7-C14  119.5
N8-C7-C14  110.7
C7-N8-C9   104.8
N8-C9-N10  113.4

## O=C(Nc1ccc2ncsc2c1)C1CCCCC1

bond     length (Å)
O1=C2    1.217
C2-N3    1.370
N3-C4    1.405
C4:C5    1.411
C5:C6    1.377
C6:C7    1.398
C7:N8    1.384
N8:C9    1.292
C9:S10   1.739
S10:C11  1.728
C11:C12  1.396
C2-C13   1.516
C13-C14  1.528
C14-C15  1.525
C15-C16  1.525
C16-C17  1.525
C17-C18  1.524
C12:C4   1.388
C18-C13  1.533
C11:C7   1.403
N3-H19   1.004
C5-H20   1.083
C6-H21   1.080
C9-H22   1.079
C12-H23  1.076
C13-H24  1.096
C14-H25  1.092
C14-H26  1.092
C15-H27  1.095
C15-H28  1.091
C16-H29  1.091
C16-H30  1.094
C17-H31  1.094
C17-H32  1.091
C18-H33  1.092
C18-H34  1.093

angle      value (degrees)
O1-C2-N3   123.6
O1-C2-C13  122.0
N3-C2-C13  114.3
C2-N3-C4   128.7
N3-C4-C5   116.2
N3-C4-C12  123.1
C5-C4-C12  120.7
C4-C5-C6   121.5
C5-C6-C7   118.8
C6-C7-N8   125.3
C6-C7-C11  119.1
N8-C7-C11  115.6
C7-N8-C9   109.6
N8-C9-S10  116.9